**Computed bond dissociation enthalpy by substituent (gas phase, 298.15 K, ±0.02 eV)**

substituent	molecule	product	bond dissociation enthalpy (eV)
ethyl	CCCC(=O)NCCl	CCCC(=O)[N]CCl + [H]	4.745
isopropyl	CC(C)CC(=O)NCCl	CC(C)CC(=O)[N]CCl + [H]	4.799
vinyl	C=CCC(=O)NCCl	C=CCC(=O)[N]CCl + [H]	4.820
carboxy	O=C(O)CC(=O)NCCl	O=C(O)CC(=O)[N]CCl + [H]	4.826
chloro	O=C(CCl)NCCl	O=C(CCl)[N]CCl + [H]	4.883

substituent	molecule	product	bond dissociation enthalpy (eV)
amino	CCCNC(=O)C(N)N	CCCNC(=O)[C](N)N + [H]	3.573
hydroxy	CCCNC(=O)C(N)O	CCCNC(=O)[C](N)O + [H]	3.715
methyl	CCCNC(=O)C(C)N	CCCNC(=O)[C](C)N + [H]	3.729
ethyl	CCCNC(=O)C(N)CC	CCCNC(=O)[C](N)CC + [H]	3.731
aminomethyl	CCCNC(=O)C(N)CN	CCCNC(=O)[C](N)CN + [H]	3.782

substituent	molecule	product	bond dissociation enthalpy (eV)
H	NCCCCl	[NH]CCCCl + [H]	4.304
carboxymethyl	NCC(CCl)CC(=O)O	[NH]CC(CCl)CC(=O)O + [H]	4.323
hydroxy	NCC(O)CCl	[NH]CC(O)CCl + [H]	4.345
phenoxy	NCC(CCl)Oc1ccccc1	[NH]CC(CCl)Oc1ccccc1 + [H]	4.378
cyano	N#CC(CN)CCl	N#CC(C[NH])CCl + [H]	4.378